Computed enthalpies of homolysis (isolated molecules, 298.15 K, ±0.5 kcal/mol):

**O=C1CCC(F)O1**

| bond | radicals formed | enthalpy of homolysis (kcal/mol) |
| --- | --- | --- |
| C-F | O=C1CC[CH]O1 + [F] | 117.8 |
| C-H | O=C1[CH]CC(F)O1 + [H] | 95.9 |
| C-H | O=C1C[CH]C(F)O1 + [H] | 100.9 |
| C-H | O=C1CC[C](F)O1 + [H] | 101.9 |

**O=C1CCC(O)O1**

| bond | radicals formed | enthalpy of homolysis (kcal/mol) |
| --- | --- | --- |
| C-O | O=C1CC[CH]O1 + [OH] | 101.0 |
| C-H | O=C1[CH]CC(O)O1 + [H] | 95.6 |
| C-H | O=C1C[CH]C(O)O1 + [H] | 101.1 |
| C-H | O=C1CC[C](O)O1 + [H] | 97.7 |
| O-H | [O]C1CCC(=O)O1 + [H] | 107.8 |

**O=C1CCC(S)O1**

| bond | radicals formed | enthalpy of homolysis (kcal/mol) |
| --- | --- | --- |
| C-S | O=C1CC[CH]O1 + [SH] | 72.9 |
| C-H | O=C1[CH]CC(S)O1 + [H] | 95.6 |
| C-H | O=C1C[CH]C(S)O1 + [H] | 98.8 |
| C-H | O=C1CC[C](S)O1 + [H] | 94.1 |
| S-H | O=C1CCC([S])O1 + [H] | 88.6 |

**O=C1CCC(c2ccccc2)O1**

| bond | radicals formed | enthalpy of homolysis (kcal/mol) |
| --- | --- | --- |
| C-C | O=C1CC[CH]O1 + [c]1ccccc1 | 101.2 |
| C-H | O=C1[CH]CC(c2ccccc2)O1 + [H] | 95.5 |
| C-H | O=C1C[CH]C(c2ccccc2)O1 + [H] | 99.3 |
| C-H | O=C1CC[C](c2ccccc2)O1 + [H] | 84.4 |
| C-H | O=C1CCC(c2[c]cccc2)O1 + [H] | 112.3 |
| C-H | O=C1CCC(c2c[c]ccc2)O1 + [H] | 112.8 |
| C-H | O=C1CCC(c2cc[c]cc2)O1 + [H] | 113.0 |

**O=C1OC(Br)CC1C(F)(F)F**

| bond | radicals formed | enthalpy of homolysis (kcal/mol) |
| --- | --- | --- |
| C-Br | O=C1O[CH]CC1C(F)(F)F + [Br] | 68.5 |
| C-C | O=C1[CH]CC(Br)O1 + F[C](F)F | 91.2 |
| C-F | O=C1OC(Br)CC1[C](F)F + [F] | 126.3 |
| C-H | O=C1O[C](Br)CC1C(F)(F)F + [H] | 98.9 |
| C-H | O=C1OC(Br)[CH]C1C(F)(F)F + [H] | 99.0 |
| C-H | O=C1OC(Br)C[C]1C(F)(F)F + [H] | 98.2 |

**O=C1OC(Br)CC1C1CC1**

| bond | radicals formed | enthalpy of homolysis (kcal/mol) |
| --- | --- | --- |
| C-Br | O=C1O[CH]CC1C1CC1 + [Br] | 69.1 |
| C-C | O=C1[CH]CC(Br)O1 + [CH]1CC1 | 94.4 |
| C-H | O=C1O[C](Br)CC1C1CC1 + [H] | 98.4 |
| C-H | O=C1OC(Br)[CH]C1C1CC1 + [H] | 97.9 |
| C-H | O=C1OC(Br)C[C]1C1CC1 + [H] | 88.2 |
| C-H | O=C1OC(Br)CC1[C]1CC1 + [H] | 106.1 |
| C-H | O=C1OC(Br)CC1C1[CH]C1 + [H] | 109.2 |